## Calculated torsional energies of CC(C)(C)[C@@H]1CS1 (isolated molecules, the rest relaxed at each angle, atoms numbered as in the SMILES, hydrogens last, ±0.4 kJ/mol)

C1-C2-C5-C6 angle (degrees): torsional energy (kJ/mol)
0: 9
30: 0
60: 5
90: 19
120: 10
150: 0
180: 5
210: 19
240: 9
270: 0
300: 6
330: 19